Computed positions (Å), a relaxed molecule. Atoms in the order of the SMILES, hydrogens last

32
C14H15NO2
C -0.945 2.203 -3.070
O -1.686 1.353 -2.196
C -1.304 1.375 -0.902
C -2.109 0.378 -0.103
C -1.332 -0.901 0.108
C -0.868 -1.257 1.371
C -0.111 -2.410 1.547
C 0.188 -3.221 0.459
C -0.277 -2.873 -0.806
C -1.032 -1.721 -0.980
N -0.364 2.138 -0.527
C 0.061 2.100 0.856
C 1.239 1.199 1.016
C 2.008 0.500 0.148
C 2.973 -0.200 0.944
C 2.712 0.131 2.230
O 1.653 0.988 2.297
H -1.374 2.048 -4.054
H 0.109 1.936 -3.059
H -1.042 3.242 -2.763
H -2.382 0.808 0.859
H -3.027 0.180 -0.654
H -1.086 -0.623 2.220
H 0.250 -2.670 2.534
H 0.777 -4.116 0.595
H -0.053 -3.503 -1.656
H -1.388 -1.447 -1.965
H 0.340 3.112 1.151
H -0.721 1.773 1.549
H 1.888 0.474 -0.920
H 3.749 -0.861 0.602
H 3.157 -0.138 3.169

Bonds of each atom but hydrogen, with their lengths:
C1: O2 1.427, H18 1.085, H19 1.087, H20 1.088
O2: C1 1.427, C3 1.349
C3: O2 1.349, C4 1.510, N11 1.267
C4: C3 1.510, C5 1.511, H21 1.089, H22 1.089
C5: C4 1.511, C6 1.392, C10 1.395
C6: C5 1.392, C7 1.390, H23 1.082
C7: C6 1.390, C8 1.390, H24 1.083
C8: C7 1.390, C9 1.392, H25 1.080
C9: C8 1.392, C10 1.388, H26 1.081
C10: C5 1.395, C9 1.388, H27 1.083
N11: C3 1.267, C12 1.447
C12: N11 1.447, C13 1.492, H28 1.090, H29 1.095
C13: C12 1.492, C14 1.354, O17 1.363
C14: C13 1.354, C15 1.433, H30 1.075
C15: C14 1.433, C16 1.353, H31 1.075
C16: C15 1.353, O17 1.364, H32 1.073
O17: C13 1.363, C16 1.364

Double bond: C3=N11
Aromatic bonds: C5:C6, C5:C10, C6:C7, C7:C8, C8:C9, C9:C10, C13:C14, C13:O17, C14:C15, C15:C16, C16:O17

C3=N11 E: O2 and C12 on opposite sides

SMILES: CO/C(Cc1ccccc1)=N/Cc1ccco1